**Isomers, calculated (isolated molecules, 298.15 K)**

C10H19NO2 (±0.6 kcal/mol)

| isomer | relative enthalpy (kcal/mol) |
| --- | --- |
| CC(C)[C@H]1CCC[C@@H](C(=O)O)NC1 | 6.9 |
| CC(=O)O[C@H]1CCC[C@H](C(C)C)N1 | 0.0 |
| CC(=O)O[C@H]1CCN(C(C)(C)C)C1 | 13.9 |

C6H9NO5 (±0.5 kcal/mol)

| isomer | relative enthalpy (kcal/mol) |
| --- | --- |
| CC(=O)CNC(=O)OCC(=O)O | 0.0 |
| CO/C=N/OC(=O)CCC(=O)O | 49.3 |
| COC/C(O)=C/C(=O)C[N+](=O)[O-] | 104.0 |

C8H14BNO3 (±0.2 kcal/mol)

| isomer | relative enthalpy (kcal/mol) |
| --- | --- |
| C[C@H]1C[C@H](C=O)[C@@H]2CN(B(O)O)[C@@H]21 | 1.4 |
| C[C@H]1C[C@H](C=O)[C@H]2CN(B(O)O)[C@@H]21 | 28.5 |
| C[C@H]1C[C@H](C=O)[C@H]2CN(B(O)O)[C@H]21 | 0.0 |
| C[C@H]1C[C@H](C=O)[C@@H]2CN(B(O)O)[C@H]21 | 29.6 |

C3H6BrNO (±0.16 kcal/mol)

| isomer | relative enthalpy (kcal/mol) |
| --- | --- |
| OC/C=N/CBr | 0.0 |
| OC/C=N\CBr | 5.5 |

C9H13NO2 (±0.2 kcal/mol)

| isomer | relative enthalpy (kcal/mol) |
| --- | --- |
| C[C@H](O)[C@H](O)c1ccc(N)cc1 | 1.0 |
| C[C@H](O)[C@@H](O)c1ccc(N)cc1 | 0.0 |

C11H17N3OS (±0.3 kcal/mol)

| isomer | relative enthalpy (kcal/mol) |
| --- | --- |
| c1nscc1CN[C@]12CCC[C@@H]1NCOC2 | 0.4 |
| c1nscc1CN[C@]12CCC[C@H]1NCOC2 | 0.0 |

C15H20N5OPS2 (±0.3 kcal/mol)

| isomer | relative enthalpy (kcal/mol) |
| --- | --- |
| CP(C)[C@@H]1CC[C@H](Nc2nc(CSc3nocc3C#N)ns2)CC1 | 0.0 |
| CP(C)[C@@H]1CC[C@@H](Nc2nc(CSc3nocc3C#N)ns2)CC1 | 0.2 |

C13H12N2O2 (±0.3 kcal/mol)

| isomer | relative enthalpy (kcal/mol) |
| --- | --- |
| C=C(CO/C=C\C(N)=O)c1ccc(C#N)cc1 | 0.6 |
| C=C(CO/C=C/C(N)=O)c1ccc(C#N)cc1 | 0.0 |